# Computed geometry (isolated molecules, Å, at the energy minimum)

21
C11H9Cl
H -1.754 1.458 -0.688
H -3.589 0.090 0.257
C -0.038 -0.131 1.750
H 0.457 2.486 -0.293
Cl -3.618 -1.765 2.401
C -1.061 -0.905 2.285
C 2.689 -1.520 -3.427
C 0.849 1.540 0.089
H 0.527 -0.958 -1.054
C -2.592 0.032 0.668
H 0.956 -0.202 2.172
C 1.334 -0.375 -1.481
C -2.333 -0.814 1.738
H 1.563 1.807 0.872
H -0.878 -1.569 3.117
C -1.556 0.798 0.146
C 1.597 0.854 -1.019
H 3.227 -1.991 -4.212
H 2.411 1.415 -1.464
C -0.270 0.731 0.680
C 2.078 -0.980 -2.536
SMILES: C#C/C=C/Cc1ccc(Cl)cc1

21
C11H9Cl
H 2.403 -1.998 0.973
H 1.251 1.071 3.717
H -0.096 2.160 -1.473
C -1.210 0.692 -0.255
C 1.750 -1.176 1.227
H -0.262 1.072 -3.590
C -0.115 0.279 0.700
C -0.724 0.618 -2.725
C 1.100 0.558 2.779
C 0.733 -0.780 0.370
C 1.924 -0.500 2.428
H -1.827 1.457 0.219
H -1.852 -0.162 -0.474
C -1.386 -0.628 -2.935
Cl 3.190 -0.991 3.505
C -0.642 1.227 -1.533
H -2.416 -2.615 -3.315
H -0.565 1.762 2.181
C 0.083 0.940 1.908
H 0.594 -1.299 -0.570
C -1.932 -1.687 -3.137
SMILES: C#C/C=C\Cc1ccc(Cl)cc1

31
C12H17NO
H -0.371 -3.536 -1.766
C -0.546 -2.720 -1.063
C 1.102 3.385 -0.535
H 0.033 1.319 -2.069
H -3.235 3.294 0.252
H -1.231 -1.760 1.459
H 1.533 -0.784 0.626
C 0.454 -0.633 0.755
C -0.161 -1.920 1.291
O 1.559 3.555 -1.633
C 0.057 -1.425 -1.596
H 1.229 4.137 0.267
H -0.389 -1.163 -2.559
C 0.312 2.147 -0.108
N 0.887 1.738 1.176
H 0.775 2.495 1.841
H -0.438 -3.978 0.692
C -2.233 2.961 0.145
H 0.737 0.311 2.673
H -1.214 -0.122 -0.474
C -0.135 -0.278 -0.611
H 1.548 0.883 -1.286
H 1.097 -3.281 0.205
C -1.099 2.569 0.010
H -1.630 -2.602 -0.977
C 0.477 1.018 -1.121
H 1.129 -1.565 -1.770
H 0.279 -2.170 2.259
C 0.263 0.528 1.715
C 0.028 -3.070 0.307
H -0.813 0.669 1.895
SMILES: C#C[C@]1(C=O)C[C@H]2CCCC[C@@H]2CN1

31
C12H15NO2S
C -2.947 1.157 1.269
H 0.684 -2.068 -2.750
H 3.510 -0.542 1.274
C 0.479 -1.304 0.002
C -2.102 2.877 -0.180
H -3.694 0.802 1.967
O 1.465 -3.359 1.966
O 2.703 -1.328 -1.021
C -1.856 0.363 0.965
H 1.929 -0.617 2.124
N -4.158 3.246 1.053
H 1.471 -2.979 -0.893
H -0.258 -1.879 0.549
H -4.389 3.952 0.374
S 2.542 -2.712 1.178
H 1.073 0.504 -0.844
C -3.089 2.426 0.697
H -2.189 3.860 -0.624
C 0.300 -0.008 -0.281
C 1.708 -2.061 -0.346
C 2.617 -1.270 -2.382
H -1.771 -0.608 1.435
H 3.386 -1.334 2.872
C -0.865 0.800 0.078
C 2.873 -1.123 1.937
H 3.518 -0.835 -2.788
H -4.976 2.754 1.369
C 1.602 -1.665 -3.146
H 1.699 -1.561 -4.215
C -1.010 2.074 -0.477
H -0.255 2.439 -1.161
SMILES: C=CO[C@H](/C=C/c1ccc(N)cc1)[S@@](C)=O